Tautomeric equilibria (computed, isolated molecules, 298.15 K, machine-learned potential, ±0.6 kcal/mol):

tautomer A: tautomer B; ΔH (A to B) (kcal/mol); ΔG (A to B) (kcal/mol); B at equilibrium (%)
C=C(O)Oc1cc(C#N)nc(SC)n1: CSc1nc(C#N)cc(OC(C)=O)n1; -19.8; -20.8; >99
CSC1=NC(C(=O)O)=CC(=C(C)C)N1: CSc1nc(C(=O)O)cc(C(C)C)n1; -15.7; -14.6; >99
C=C(C)C1=CC(C(=O)O)N=C(SC)N1: CSc1nc(C(=O)O)cc(C(C)C)n1; -25.2; -24.9; >99
CSC1=NC(=C(C)C)C=C(C(=O)O)N1: CSc1nc(C(=O)O)cc(C(C)C)n1; -15.5; -14.0; >99
C=C(C)C1=CC(=C(O)O)NC(SC)=N1: CSc1nc(C(=O)O)cc(C(C)C)n1; -44.7; -43.8; >99